**Calculated enthalpies of homolysis (gas phase, 298.15 K, ±0.5 kcal/mol)**

**C=CCC(=O)NCCO**

| bond | radicals formed | enthalpy of homolysis (kcal/mol) |
| --- | --- | --- |
| C-C | [CH2]C=C + O=[C]NCCO | 73.6 |
| C-C | [CH2]NC(=O)CC=C + [CH2]O | 81.4 |
| C-H | C=C[CH]C(=O)NCCO + [H] | 82.5 |
| C-H | C=CCC(=O)NC[CH]O + [H] | 92.5 |
| C-H | C=CCC(=O)N[CH]CO + [H] | 93.8 |
| C-C | [CH]=C + [CH2]C(=O)NCCO | 96.6 |
| C-O | [CH2]CNC(=O)CC=C + [OH] | 96.8 |
| C-N | C=CC[C]=O + [NH]CCO | 96.8 |
| C-N | C=CCC([NH])=O + [CH2]CO | 98.9 |
| O-H | C=CCC(=O)NCC[O] + [H] | 105.1 |
| C-H | C=[C]CC(=O)NCCO + [H] | 107.2 |
| N-H | C=CCC(=O)[N]CCO + [H] | 107.4 |
| C-H | [CH]=CCC(=O)NCCO + [H] | 111.1 |

**C=CCC(C=C)SC#N**

| bond | radicals formed | enthalpy of homolysis (kcal/mol) |
| --- | --- | --- |
| C-S | C=C[CH]CC=C + N#C[S] | 57.7 |
| C-C | [CH2]C=C + C=C[CH]SC#N | 60.3 |
| C-H | C=CC[C](C=C)SC#N + [H] | 83.3 |
| C-H | C=C[CH]C(C=C)SC#N + [H] | 85.3 |
| C-C | C=CC[CH]SC#N + [CH]=C | 97.8 |
| C-C | [CH]=C + [CH2]C(C=C)SC#N | 100.1 |
| C-S | C=CCC([S])C=C + [C]#N | 102.7 |
| C-H | C=[C]CC(C=C)SC#N + [H] | 108.5 |
| C-H | C=[C]C(CC=C)SC#N + [H] | 109.6 |
| C-H | [CH]=CCC(C=C)SC#N + [H] | 111.5 |
| C-H | [CH]=CC(CC=C)SC#N + [H] | 111.9 |